Electron affinities of radicals, computed (gas phase, 298.15 K, ±0.5 kcal/mol)

radical: anion; electron affinity (kcal/mol)
- CCc1cnc(C[NH])cn1: CCc1cnc(C[NH-])cn1; 29.2
- [CH2]C(=O)Nc1cnc(CC)cn1: [CH2-]C(=O)Nc1cnc(CC)cn1; 50.0
- CCc1cnc([NH])cn1: CCc1cnc([NH-])cn1; 50.9
- CCc1cnc(C[O])cn1: CCc1cnc(C[O-])cn1; 53.7
- CCc1cnc([N]C(C)=O)cn1: CCc1cnc([N-]C(C)=O)cn1; 68.0